A molecule relaxed and distorted, calculated positions (Å). Atoms in the order of the SMILES, hydrogens last

COO/C=C/CC(=O)O

Relaxed:
atom x y z
C1 0.758 -2.444 1.452
O2 0.168 -1.401 2.212
O3 1.100 -0.302 2.148
C4 0.715 0.578 1.176
C5 -0.360 0.516 0.398
C6 -0.625 1.555 -0.639
C7 -0.749 0.966 -2.022
O8 -0.711 -0.201 -2.303
O9 -0.928 1.932 -2.948
H10 1.720 -2.727 1.875
H11 0.054 -3.271 1.534
H12 0.865 -2.152 0.408
H13 1.451 1.369 1.124
H14 -1.056 -0.303 0.496
H15 0.161 2.310 -0.668
H16 -1.556 2.093 -0.445
H17 -1.009 1.482 -3.797

0.156 eV higher:
atom x y z
C1 0.758 -2.444 1.452
O2 0.168 -1.401 2.212
O3 1.100 -0.302 2.148
C4 0.715 0.578 1.176
C5 -0.360 0.516 0.398
C6 -0.625 1.555 -0.639
C7 -0.749 0.966 -2.022
O8 -0.711 -0.201 -2.303
O9 -0.928 1.932 -2.948
H10 1.720 -2.727 1.875
H11 0.054 -3.271 1.534
H12 0.865 -2.152 0.408
H13 1.392 1.306 1.128
H14 -1.056 -0.303 0.496
H15 0.161 2.310 -0.668
H16 -1.556 2.093 -0.445
H17 -1.009 1.482 -3.797